# Bond dissociation enthalpies of BCP(C)C, computed (isolated molecules, 298.15 K, ±1.7 kJ/mol)

| bond | radicals formed | bond dissociation enthalpy (kJ/mol) |
| --- | --- | --- |
| C-B | [BH2] + [CH2]P(C)C | 418.7 |
| C-P | B[CH2] + C[P]C | 277.0 |
| C-P | BC[P]C + [CH3] (methyl radical) | 292.3 |
| B-H | [BH]CP(C)C + [H] (hydrogen atom) | 436.1 |
| C-H | B[CH]P(C)C + [H] (hydrogen atom) | 344.7 |
| C-H | BCP([CH2])C + [H] (hydrogen atom) | 407.8 |